Conformers of N[C@H]1CCO[C@H]1SCC(=O)O[C@H]1CCC[C@@H]2CSCCC[C@@H]21 (computed, gas phase, atoms numbered as in the SMILES, hydrogens last, from a machine-learned potential, ±0.004 eV)

conformer	shape	ΔE (eV)
1	H23-N1-C2-C3 61°; O5-C6-S7-C8 -72°; C6-S7-C8-C9 -77°; S7-C8-C9-O10 93°; C8-C9-O11-C12 168°; O11 on C12 axial; C17 on C16 equatorial; C21 on C22 axial	0.000
2	H23-N1-C2-C3 -53°; O5-C6-S7-C8 -172°; C6-S7-C8-C9 60°; S7-C8-C9-O10 59°; C8-C9-O11-C12 177°; O11 on C12 axial; C17 on C16 equatorial; C21 on C22 axial	0.070
3	H23-N1-C2-C3 71°; O5-C6-S7-C8 33°; C6-S7-C8-C9 80°; S7-C8-C9-O10 -128°; C8-C9-O11-C12 -177°; O11 on C12 axial; C17 on C16 equatorial; C21 on C22 axial	0.087
4	H23-N1-C2-C3 -57°; O5-C6-S7-C8 -178°; C6-S7-C8-C9 62°; S7-C8-C9-O10 -93°; C8-C9-O11-C12 -173°; O11 on C12 axial; C17 on C16 equatorial; C21 on C22 axial	0.095
5	H23-N1-C2-C3 57°; O5-C6-S7-C8 67°; C6-S7-C8-C9 -74°; S7-C8-C9-O10 -80°; C8-C9-O11-C12 179°; O11 on C12 axial; C17 on C16 equatorial; C21 on C22 axial	0.176